Bonds broken and formed, computed (gas phase, 298.15 K, bond dissociation enthalpies in kcal/mol, from a machine-learned potential, ±0.5 kcal/mol)

O=[N+]([O-])C1=CC(Cc2ccccc2)C1 + C -> CC1=CC(Cc2ccccc2)C1 + O=[NH+][O-]
Broken: C-N in O=[N+]([O-])C1=CC(Cc2ccccc2)C1 73.1, C-H in C 104.7
Formed: C-C in CC1=CC(Cc2ccccc2)C1 104.3, N-H in O=[NH+][O-] 70.4
ΔH = 177.8 - 174.7 = 3.1 kcal/mol

C=CCC#CCCl + Cl -> ClCl + C=CCC#CC
Broken: Cl-C in C=CCC#CCCl 70.2, Cl-H in Cl 103.0
Formed: Cl-Cl in ClCl 57.8, C-H in C=CCC#CC 90.9
ΔH = 173.2 - 148.7 = 24.5 kcal/mol